## Interaction energies (computed, gas phase, molecules kept rigid in the shapes that they have in contact, zero with the same shapes far apart, from a machine-learned potential, ±0.4 kJ/mol)

### C and O=c1cc[nH]c(=O)[nH]1, C···N

distance (Å): interaction energy (kJ/mol)
- 2.96: -3
- 3.16: -7
- 3.36: -8
- 3.56: -8
- 3.76: -7
- 4.06: -5
- 4.36: -4
- 4.86: -2
- 5.36: -1
- 6.36: 0
- 7.36: 0
- 9.36: 0

### NCCCN=O and c1ccncc1, H···N

- 1.80: -11
- 2.00: -20
- 2.20: -22
- 2.40: -21
- 2.60: -19
- 2.90: -15
- 3.20: -11
- 3.70: -7
- 4.20: -4
- 5.20: -2
- 6.20: -1
- 8.20: 0

### O=C[C@@H]1CC1=O and CC=O, O···C

- 2.50: -17
- 2.70: -25
- 2.90: -27
- 3.10: -26
- 3.30: -23
- 3.60: -19
- 3.90: -16
- 4.40: -11
- 4.90: -7
- 5.90: -4
- 6.90: -2
- 8.90: -1

### CCCN and CF, N···C

- 2.90: -5
- 3.10: -13
- 3.30: -15
- 3.50: -14
- 3.70: -12
- 4.00: -9
- 4.30: -7
- 4.80: -4
- 5.30: -3
- 6.30: -1
- 7.30: -1
- 9.30: 0

### O=C/C=C/S and CBr, S···Br

- 3.75: -14
- 3.95: -20
- 4.15: -21
- 4.35: -20
- 4.55: -18
- 4.85: -15
- 5.15: -12
- 5.65: -8
- 6.15: -5
- 7.15: -2
- 8.15: -1
- 10.15: -1

### FC/C=C/CS and CNC(C)=O, S···O

- 3.02: -18
- 3.22: -26
- 3.42: -28
- 3.62: -27
- 3.82: -24
- 4.12: -20
- 4.42: -16
- 4.92: -11
- 5.42: -7
- 6.42: -3
- 7.42: -2
- 9.42: -1